## Reaction enthalpies from bond strengths, computed (isolated molecules, 298.15 K, bond dissociation enthalpies in kJ/mol, from a machine-learned potential, ±2 kJ/mol)

CCCC(C)CCN + ClCl -> Cl + CC(CCN)CCCCl
Broken: H-C in CCCC(C)CCN 424, Cl-Cl in ClCl 242
Formed: H-Cl in Cl 431, C-Cl in CC(CCN)CCCCl 357
ΔH = 666 - 788 = -122 kJ/mol